## Calculated electron affinities of radicals (isolated molecules, 298.15 K, ±2 kJ/mol)

radical	anion	electron affinity (kJ/mol)
N#C[CH]OC(=O)C(N)C(N)=O	N#C[CH-]OC(=O)C(N)C(N)=O	180.3
N#CCOC(=O)C([NH])C(N)=O	N#CCOC(=O)C([NH-])C(N)=O	211.0
N#CCOC(=O)[C](N)C(N)=O	N#CCOC(=O)[C-](N)C(N)=O	249.9
N#CCOC(=O)C(N)C([NH])=O	N#CCOC(=O)C(N)C([NH-])=O	346.8